Computed electron affinities of radicals (gas phase, 298.15 K, ±2 kJ/mol)

radical,anion,electron affinity (kJ/mol)
[NH]Cc1ccnc(O)c1,[NH-]Cc1ccnc(O)c1,120.5
[NH]c1ccc(-c2ccnc(O)c2)cc1,[NH-]c1ccc(-c2ccnc(O)c2)cc1,214.9
[O]CCc1ccnc(O)c1,[O-]CCc1ccnc(O)c1,220.8
N#C[CH]c1ccnc(O)c1,N#C[CH-]c1ccnc(O)c1,243.9
Nc1ccc(-c2ccnc([O])c2)cc1,Nc1ccc(-c2ccnc([O-])c2)cc1,263.1
NCc1ccnc([O])c1,NCc1ccnc([O-])c1,268.0
[O]c1cc(B(O)O)ccn1,[O-]c1cc(B(O)O)ccn1,279.5
[O]c1cc(CCO)ccn1,[O-]c1cc(CCO)ccn1,280.8
N#CCc1ccnc([O])c1,N#CCc1ccnc([O-])c1,298.6
[O]c1cc(C=O)ccn1,O=Cc1ccnc([O-])c1,305.9
[O]B(O)c1ccnc(O)c1,[O-]B(O)c1ccnc(O)c1,347.4